Isomers of C7H6F3NS (computed, isolated molecules, 298.15 K, ±0.5 kcal/mol):

{"isomer": "FC(F)(F)c1nc(C2CC2)cs1", "relative_enthalpy_kcal_per_mol": 23.1}
{"isomer": "CSc1cncc(C(F)(F)F)c1", "relative_enthalpy_kcal_per_mol": 3.6}
{"isomer": "CSc1cc(C(F)(F)F)ccn1", "relative_enthalpy_kcal_per_mol": 0.0}